# Enthalpies of isomers (computed, isolated molecules, 298.15 K)

## C11H11F3O2 (±0.011 eV)

isomer: enthalpy above the lowest of these (eV)
OC/C=C(\O)Cc1ccc(C(F)(F)F)cc1: 0.000
OC/C=C(/O)Cc1ccc(C(F)(F)F)cc1: 0.159

## C9H16O2 (±0.02 eV)

C[C@H]1CCC[C@@H](C(=O)O)CC1: 0.000
CC(=O)OCCCCC1CC1: 1.262
CC(=O)[C@H]1CCCCOCC1: 1.291
C=CCC[C@](O)(OC)C(=C)C: 2.148
C=CC[C@H](O)[C@@H](O)CC1CC1: 2.291
C=C(C)COCOCC1CC1: 2.941

## C15H18O (±0.03 eV)

O=C(/C=C/CC1CC1)CCc1ccccc1: 0.000
C=C[C@H](O/C=C\c1ccc(C)cc1)C(=C)C: 0.437
C=CC[C@H](C=C)O/C=C\c1ccc(C)cc1: 0.563
C=C[C@H](O/C=C\Cc1ccccc1)C(=C)C: 0.648
C=CC/C=C/O[C@H](C=C)c1ccc(C)cc1: 0.690
C=CC/C=C\O[C@H](C=C)Cc1ccccc1: 0.763
C=CC[C@H](C=C)O/C=C\Cc1ccccc1: 0.782
C=C[C@H](O/C=C\Cc1ccccc1)C1CC1: 1.056

## C5H8BNO3 (±0.009 eV)

C=CCC(=O)/N=C/B(O)O: 0.000
C=CCC(=O)/N=C\B(O)O: 0.019